Computed reaction thermochemistry (gas phase, 298.15 K, ±0.5 to 1.1 kcal/mol):

reaction,type,reaction enthalpy (kcal/mol),Gibbs energy of reaction (kcal/mol)
CCOc1nc(O)nc(OCC=O)n1 + OO -> CCOc1nc(O)nc(OCC(=O)O)n1 + O,oxidation of the C(=O)-H group with hydrogen peroxide,-88.3,-86.8
CCOc1nc(O)nc(OCC=O)n1 + C -> C=O + CCOc1nc(O)nc(OCC)n1,exchange of groups with methane,6.8,5.1
OCc1ccncc1Cc1ccccc1 -> O=Cc1ccncc1Cc1ccccc1 + [H][H],loss of hydrogen from the alcohol,17.7,9.0
OCc1ccncc1Cc1ccccc1 + O[N+](=O)[O-] -> O=[N+]([O-])c1cccc(Cc2cnccc2CO)c1 + O,nitration of the aromatic ring with nitric acid,-29.9,-28.3
CC(=O)c1ccc(O)cc1Br + ClCl -> CC(=O)c1c(Cl)cc(O)cc1Br + Cl,chlorination of the aromatic ring,-26.9,-26.9
CC(=O)c1ccc(O)cc1Br + ClCl -> CC(=O)c1ccc(O)c(Cl)c1Br + Cl,chlorination of the aromatic ring,-28.0,-27.3
C=CC(NC=CP(C)C)c1ccc(C)cc1 + Br -> Cc1ccc(C(NC=CP(C)C)C(C)Br)cc1,addition of hydrogen bromide to the C=C bond,-20.7,-9.3
C=CC(NC=CP(C)C)c1ccc(C)cc1 + [H][H] -> C=CC(NCCP(C)C)c1ccc(C)cc1,hydrogenation of the C=C bond,-20.8,-11.8
C#CCC[SiH3] + ClCl -> C#CC(Cl)C[SiH3] + Cl,chlorination of a saturated carbon,-27.2,-26.7
C#CCC[SiH3] + ClCl -> C#CCC([SiH3])Cl + Cl,chlorination of a saturated carbon,-27.6,-27.0
COC(=O)c1nc(OC)c[nH]1 + ClCl -> COC(=O)c1nc(OCCl)c[nH]1 + Cl,chlorination of a saturated carbon,-30.2,-29.3
COC(=O)c1nc(OC)c[nH]1 + ClCl -> COc1c[nH]c(C(=O)OCCl)n1 + Cl,chlorination of a saturated carbon,-27.9,-27.0
N#CC1CCCC(F)O1 + ClCl -> N#CC1(Cl)CCCC(F)O1 + Cl,chlorination of a saturated carbon,-25.4,-24.6
N#CC1CCCC(F)O1 + ClCl -> N#CC1CCC(Cl)C(F)O1 + Cl,chlorination of a saturated carbon,-28.1,-27.5
CCC(O)C(C)O + C -> CC + CCC(O)CO,exchange of groups with methane,6.4,5.3
CCC(O)C(C)O -> CCC(O)C(C)=O + [H][H],loss of hydrogen from the alcohol,13.4,4.6
COCC(=O)CO + O -> COCC(O)(O)CO,hydration of the carbonyl group,-7.6,4.5
COCC(=O)CO + NO -> COCC(CO)=NO + O,oxime formation,-9.9,-7.8
CC(=O)N=CC(=O)O + C -> CC + O=CN=CC(=O)O,exchange of groups with methane,11.3,10.6
CC(=O)N=CC(=O)O + ClCl -> O=C(O)C=NC(=O)CCl + Cl,chlorination of a saturated carbon,-23.1,-22.5
C=COc1ccc([Si](C)(C)C)cc1OC(F)(F)F + O -> CC(O)Oc1ccc([Si](C)(C)C)cc1OC(F)(F)F,addition of water to the C=C bond,-19.2,-7.6
C=COc1ccc([Si](C)(C)C)cc1OC(F)(F)F + O[N+](=O)[O-] -> C=COc1ccc([Si](C)(C)C)c([N+](=O)[O-])c1OC(F)(F)F + O,nitration of the aromatic ring with nitric acid,-23.5,-21.5
COC(CC(C)=O)(OC)c1ccc(C)cc1 + C -> CC + COC(CC=O)(OC)c1ccc(C)cc1,exchange of groups with methane,11.1,9.5
COC(CC(C)=O)(OC)c1ccc(C)cc1 + [H][H] -> COC(CC(C)O)(OC)c1ccc(C)cc1,hydrogenation of the C=O bond,-14.6,-5.7